**Computed reaction thermochemistry (isolated molecules, 298.15 K, from a machine-learned potential, ±2 kJ/mol)**

reaction: type | ΔH (kJ/mol)
C#Cc1cc(CCl)[nH]n1 + hydrogen chloride, Cl → C#Cc1cc(C)[nH]n1 + chlorine, ClCl: reverse of the chlorination of a saturated carbon | 107.2
C#Cc1n[nH]c(C)c1[N+](=O)[O-] + water, O → C#Cc1cc(C)[nH]n1 + nitric acid, O[N+](=O)[O-]: reverse of the nitration of the aromatic ring with nitric acid | 111.7
C=Cc1cc(C)[nH]n1 → C#Cc1cc(C)[nH]n1 + hydrogen, [H][H]: reverse of the hydrogenation of the C#C bond to C=C | 181.1
C[N+]([O-])=CC=O + hydrogen, [H][H] → C[N+]([O-])=CCO: reverse of the loss of hydrogen from the alcohol | -80.1
CC=[N+](C)[O-] + methanol, CO → C[N+]([O-])=CCO + methane, C: reverse of the exchange of groups with methane | -26.8
[O-][N+](=CCO)CCl + hydrogen chloride, Cl → C[N+]([O-])=CCO + chlorine, ClCl: reverse of the chlorination of a saturated carbon | 104.6
C[N+]([O-])=CC(O)Cl + hydrogen chloride, Cl → C[N+]([O-])=CCO + chlorine, ClCl: reverse of the chlorination of a saturated carbon | 137.1